# Vibrations (computed, isolated molecules, harmonic)

## CC(=O)OCOCCO, C5H10O4

Frequencies (harmonic, cm-1): 43, 67, 84, 100, 128, 207, 250, 307, 352, 414, 503, 510, 562, 607, 714, 848, 852, 901, 991, 1026, 1049, 1073, 1095, 1125, 1178, 1192, 1246, 1272, 1290, 1336, 1395, 1404, 1413, 1438, 1449, 1480, 1488, 1505, 1508, 1513, 1806, 3028, 3033, 3065, 3066, 3097, 3111, 3144, 3156, 3183, 3788
Zero-point energy: 99.2 kcal/mol
Entropy at 298.15 K (vibrations below 60 cm^-1 counted as 60): 417.1 J/(mol K)
Rotational constants (GHz): 2.345, 1.251, 1.007

## CC(=O)OCOCN(C)C, C6H13NO3

Frequencies (harmonic, cm-1): 23, 40, 55, 69, 134, 159, 178, 216, 233, 252, 330, 400, 404, 444, 493, 601, 607, 652, 870, 920, 956, 970, 1046, 1054, 1073, 1077, 1108, 1124, 1166, 1184, 1206, 1239, 1297, 1304, 1355, 1367, 1405, 1418, 1445, 1451, 1473, 1481, 1488, 1489, 1502, 1514, 1520, 1525, 1531, 1793, 2997, 3000, 3018, 3031, 3066, 3084, 3084, 3092, 3123, 3125, 3139, 3141, 3181
Zero-point energy: 124.0 kcal/mol
Entropy at 298.15 K (vibrations below 60 cm^-1 counted as 60): 457.4 J/(mol K)
Rotational constants (GHz): 3.559, 0.524, 0.482

## CC(=O)OCOCS, C4H8O3S

Frequencies (harmonic, cm-1): 41, 63, 105, 114, 168, 240, 331, 365, 401, 472, 556, 610, 660, 732, 802, 869, 948, 978, 1037, 1064, 1073, 1147, 1193, 1284, 1296, 1343, 1357, 1407, 1444, 1479, 1485, 1488, 1516, 1794, 2710, 3068, 3081, 3092, 3145, 3159, 3178, 3184
Zero-point energy: 77.9 kcal/mol
Entropy at 298.15 K (vibrations below 60 cm^-1 counted as 60): 402.4 J/(mol K)
Rotational constants (GHz): 3.049, 1.046, 0.874

## CC(=O)OCOC[N+](=O)[O-], C4H7NO5

Frequencies (harmonic, cm-1): 49, 55, 63, 84, 123, 130, 273, 296, 366, 414, 497, 548, 579, 612, 683, 732, 854, 905, 1002, 1010, 1074, 1076, 1097, 1174, 1219, 1283, 1307, 1350, 1375, 1409, 1415, 1454, 1480, 1487, 1491, 1523, 1630, 1804, 3069, 3093, 3096, 3145, 3186, 3186, 3188
Zero-point energy: 79.9 kcal/mol
Entropy at 298.15 K (vibrations below 60 cm^-1 counted as 60): 429.0 J/(mol K)
Rotational constants (GHz): 3.727, 0.644, 0.591

## CC(=O)OCOCc1ccc([N+](=O)[O-])cc1, C10H11NO5

Frequencies (harmonic, cm-1): 31, 39, 56, 65, 88, 94, 103, 126, 188, 247, 271, 304, 341, 397, 411, 415, 441, 500, 530, 572, 605, 637, 653, 662, 700, 755, 811, 854, 863, 867, 874, 969, 985, 991, 1001, 1029, 1037, 1045, 1071, 1122, 1133, 1150, 1194, 1198, 1232, 1272, 1304, 1331, 1344, 1353, 1386, 1401, 1406, 1445, 1454, 1476, 1485, 1490, 1518, 1534, 1586, 1650, 1656, 1802, 3043, 3058, 3081, 3099, 3138, 3172, 3182, 3192, 3208, 3234, 3236
Zero-point energy: 130.4 kcal/mol
Entropy at 298.15 K (vibrations below 60 cm^-1 counted as 60): 517.8 J/(mol K)
Rotational constants (GHz): 1.021, 0.325, 0.299

## CC(C)(C)COCC#N, C7H13NO

Frequencies (harmonic, cm-1): 33, 66, 127, 176, 206, 239, 264, 265, 309, 333, 335, 353, 411, 425, 495, 616, 778, 899, 939, 950, 956, 961, 967, 992, 1042, 1080, 1088, 1168, 1242, 1261, 1305, 1312, 1333, 1395, 1402, 1404, 1418, 1443, 1486, 1488, 1493, 1496, 1504, 1513, 1521, 1529, 2291, 2979, 3019, 3026, 3029, 3030, 3034, 3100, 3103, 3104, 3111, 3123, 3124, 3127
Zero-point energy: 120.4 kcal/mol
Entropy at 298.15 K (vibrations below 60 cm^-1 counted as 60): 421.2 J/(mol K)
Rotational constants (GHz): 3.011, 0.853, 0.790